Computed effects of one substituent (isolated molecules, 298.15 K, machine-learned potential, ±3 kJ/mol)

Hydration of the carbonyl group with O:

substituent: molecule, product, reaction enthalpy (kJ/mol)
- carboxy: O=C(O)CC(=O)CCCO, O=C(O)CC(O)(O)CCCO, -38
- acetoxy: CC(=O)OCC(=O)CCCO, CC(=O)OCC(O)(O)CCCO, -30
- 4-(trifluoromethyl)phenyl: O=C(CCCO)Cc1ccc(C(F)(F)F)cc1, OCCCC(O)(O)Cc1ccc(C(F)(F)F)cc1, -30
- methylthio: CSCC(=O)CCCO, CSCC(O)(O)CCCO, -24
- H: CC(=O)CCCO, CC(O)(O)CCCO, -21
- dimethylamino: CN(C)CC(=O)CCCO, CN(C)CC(O)(O)CCCO, -20
- isopropenyl: C=C(C)CC(=O)CCCO, C=C(C)CC(O)(O)CCCO, -17
- hydroxymethyl: O=C(CCO)CCCO, OCCCC(O)(O)CCO, -17

Imine formation with methylamine with CN:

substituent: molecule, product, reaction enthalpy (kJ/mol)
- nitro: CN(C)c1cccc(C(=O)C[N+](=O)[O-])c1, CN=C(C[N+](=O)[O-])c1cccc(N(C)C)c1 + O, -7
- carboxy: CN(C)c1cccc(C(=O)CC(=O)O)c1, CN=C(CC(=O)O)c1cccc(N(C)C)c1 + O, -7
- bromo: CN(C)c1cccc(C(=O)CBr)c1, CN=C(CBr)c1cccc(N(C)C)c1 + O, -4
- chloro: CN(C)c1cccc(C(=O)CCl)c1, CN=C(CCl)c1cccc(N(C)C)c1 + O, -3
- trifluoromethyl: CN(C)c1cccc(C(=O)CC(F)(F)F)c1, CN=C(CC(F)(F)F)c1cccc(N(C)C)c1 + O, -3
- phenyl: CN(C)c1cccc(C(=O)Cc2ccccc2)c1, CN=C(Cc1ccccc1)c1cccc(N(C)C)c1 + O, -3
- cyano: CN(C)c1cccc(C(=O)CC#N)c1, CN=C(CC#N)c1cccc(N(C)C)c1 + O, -1
- ethynyl: C#CCC(=O)c1cccc(N(C)C)c1, C#CCC(=NC)c1cccc(N(C)C)c1 + O, 0
- methoxy: COCC(=O)c1cccc(N(C)C)c1, CN=C(COC)c1cccc(N(C)C)c1 + O, 0
- methoxycarbonyl: COC(=O)CC(=O)c1cccc(N(C)C)c1, CN=C(CC(=O)OC)c1cccc(N(C)C)c1 + O, 0
- acetoxy: CC(=O)OCC(=O)c1cccc(N(C)C)c1, CN=C(COC(C)=O)c1cccc(N(C)C)c1 + O, 1
- acetamido: CC(=O)NCC(=O)c1cccc(N(C)C)c1, CN=C(CNC(C)=O)c1cccc(N(C)C)c1 + O, 2
- methylthio: CSCC(=O)c1cccc(N(C)C)c1, CN=C(CSC)c1cccc(N(C)C)c1 + O, 2
- hydroxymethyl: CN(C)c1cccc(C(=O)CCO)c1, CN=C(CCO)c1cccc(N(C)C)c1 + O, 2
- mercapto: CN(C)c1cccc(C(=O)CS)c1, CN=C(CS)c1cccc(N(C)C)c1 + O, 3
- H: CC(=O)c1cccc(N(C)C)c1, CN=C(C)c1cccc(N(C)C)c1 + O, 3
- isopropyl: CC(C)CC(=O)c1cccc(N(C)C)c1, CN=C(CC(C)C)c1cccc(N(C)C)c1 + O, 4
- tert-butyl: CN(C)c1cccc(C(=O)CC(C)(C)C)c1, CN=C(CC(C)(C)C)c1cccc(N(C)C)c1 + O, 4
- amino: CN(C)c1cccc(C(=O)CN)c1, CN=C(CN)c1cccc(N(C)C)c1 + O, 5
- aminomethyl: CN(C)c1cccc(C(=O)CCN)c1, CN=C(CCN)c1cccc(N(C)C)c1 + O, 6

Proton affinity:

substituent: molecule, product, proton affinity (kJ/mol)
- cyano: CC(=O)NCC(=O)Nc1cccc(C#N)c1, CC(=O)NCC(=[OH+])Nc1cccc(C#N)c1, 895
- methylsulfonyl: CC(=O)NCC(=O)Nc1cccc(S(C)(=O)=O)c1, CC(=O)NCC(=[OH+])Nc1cccc(S(C)(=O)=O)c1, 902
- trifluoromethyl: CC(=O)NCC(=O)Nc1cccc(C(F)(F)F)c1, CC(=O)NCC(=[OH+])Nc1cccc(C(F)(F)F)c1, 903
- formyl: CC(=O)NCC(=O)Nc1cccc(C=O)c1, CC(=O)NCC(=[OH+])Nc1cccc(C=O)c1, 910
- chloro: CC(=O)NCC(=O)Nc1cccc(Cl)c1, CC(=O)NCC(=[OH+])Nc1cccc(Cl)c1, 911
- bromo: CC(=O)NCC(=O)Nc1cccc(Br)c1, CC(=O)NCC(=[OH+])Nc1cccc(Br)c1, 911
- ethynyl: C#Cc1cccc(NC(=O)CNC(C)=O)c1, C#Cc1cccc(NC(=[OH+])CNC(C)=O)c1, 917
- mercapto: CC(=O)NCC(=O)Nc1cccc(S)c1, CC(=O)NCC(=[OH+])Nc1cccc(S)c1, 918
- carbamoyl: CC(=O)NCC(=O)Nc1cccc(C(N)=O)c1, CC(=O)NCC(=[OH+])Nc1cccc(C(N)=O)c1, 918
- carboxy: CC(=O)NCC(=O)Nc1cccc(C(=O)O)c1, CC(=O)NCC(=[OH+])Nc1cccc(C(=O)O)c1, 919
- methylthio: CSc1cccc(NC(=O)CNC(C)=O)c1, CSc1cccc(NC(=[OH+])CNC(C)=O)c1, 921
- hydroxy: CC(=O)NCC(=O)Nc1cccc(O)c1, CC(=O)NCC(=[OH+])Nc1cccc(O)c1, 922
- vinyl: C=Cc1cccc(NC(=O)CNC(C)=O)c1, C=Cc1cccc(NC(=[OH+])CNC(C)=O)c1, 924
- acetoxy: CC(=O)NCC(=O)Nc1cccc(OC(C)=O)c1, CC(=O)NCC(=[OH+])Nc1cccc(OC(C)=O)c1, 924
- ethyl: CCc1cccc(NC(=O)CNC(C)=O)c1, CCc1cccc(NC(=[OH+])CNC(C)=O)c1, 928
- isopropyl: CC(=O)NCC(=O)Nc1cccc(C(C)C)c1, CC(=O)NCC(=[OH+])Nc1cccc(C(C)C)c1, 928
- cyclopropyl: CC(=O)NCC(=O)Nc1cccc(C2CC2)c1, CC(=O)NCC(=[OH+])Nc1cccc(C2CC2)c1, 930
- amino: CC(=O)NCC(=O)Nc1cccc(N)c1, CC(=O)NCC(=[OH+])Nc1cccc(N)c1, 932
- hydroxymethyl: CC(=O)NCC(=O)Nc1cccc(CO)c1, CC(=O)NCC(=[OH+])Nc1cccc(CO)c1, 937
- dimethylamino: CC(=O)NCC(=O)Nc1cccc(N(C)C)c1, CC(=O)NCC(=[OH+])Nc1cccc(N(C)C)c1, 939